Calculated effects of one substituent (gas phase, 298.15 K, ±2 kJ/mol)

Bond dissociation enthalpy:

substituent: molecule | product | bond dissociation enthalpy (kJ/mol)
- H: CN(C=O)CBr | CN([C]=O)CBr + [H] | 397.7
- 4-aminophenyl: Nc1ccc(CN(C=O)CBr)cc1 | Nc1ccc(CN([C]=O)CBr)cc1 + [H] | 395.8
- 2-thienyl: O=CN(CBr)Cc1cccs1 | O=[C]N(CBr)Cc1cccs1 + [H] | 397.0
- hydroxy: O=CN(CO)CBr | O=[C]N(CO)CBr + [H] | 399.0
- 4-pyridyl: O=CN(CBr)Cc1ccncc1 | O=[C]N(CBr)Cc1ccncc1 + [H] | 398.0

- phenyl: C#CCNC(=O)NCc1ccccc1 | C#CCNC([NH])=O + [CH2]c1ccccc1 | 329.6
- methoxycarbonyl: C#CCNC(=O)NCC(=O)OC | C#CCNC([NH])=O + [CH2]C(=O)OC | 365.7
- ethynyl: C#CCNC(=O)NCC#C | C#C[CH2] + C#CCNC([NH])=O | 323.5
- carboxy: C#CCNC(=O)NCC(=O)O | C#CCNC([NH])=O + [CH2]C(=O)O | 364.4
- hydroxymethyl: C#CCNC(=O)NCCO | C#CCNC([NH])=O + [CH2]CO | 389.4

Proton affinity:

substituent: molecule | product | proton affinity (kJ/mol)
- ethynyl: C#Cc1cc(NC(C)=O)no1 | C#Cc1cc(NC(C)=O)[nH+]o1 | 899.8
- hydroxymethyl: CC(=O)Nc1cc(CO)on1 | CC(=O)Nc1cc(CO)o[nH+]1 | 908.1
- hydroxy: CC(=O)Nc1cc(O)on1 | CC(=O)Nc1cc(O)o[nH+]1 | 909.5
- phenyl: CC(=O)Nc1cc(-c2ccccc2)on1 | CC(=O)Nc1cc(-c2ccccc2)o[nH+]1 | 926.9
- chloro: CC(=O)Nc1cc(Cl)on1 | CC(=O)Nc1cc(Cl)o[nH+]1 | 886.9